**Calculated conformers (isolated molecules, atoms numbered as in the SMILES, hydrogens last, from a machine-learned potential, ±0.1 kcal/mol)**

CC(=O)[C@H]1CCCCCC[C@]1(C=O)/N=C/n1ncc2c1CCCS2

conformer,shape,relative energy (kcal/mol)
1,C1-C2-C4-C5 -71°; C10-C11-C12-O13 52°; C10-C11-N14-C15 -8°; N14-C15-N16-N17 -178°,0.00
2,C1-C2-C4-C5 121°; C10-C11-C12-O13 -12°; C10-C11-N14-C15 75°; N14-C15-N16-N17 -179°,1.92
3,C1-C2-C4-C5 112°; C10-C11-C12-O13 -93°; C10-C11-N14-C15 64°; N14-C15-N16-N17 1°,3.43
4,C1-C2-C4-C5 -68°; C10-C11-C12-O13 -16°; C10-C11-N14-C15 69°; N14-C15-N16-N17 175°,3.80
5,C1-C2-C4-C5 -72°; C10-C11-C12-O13 64°; C10-C11-N14-C15 -65°; N14-C15-N16-N17 -178°,4.59

CC(=O)[C@H]1CCCCCC[C@]1(C=O)/N=C\n1ncc2c1CCCS2

conformer,shape,relative energy (kcal/mol)
1,C1-C2-C4-C5 75°; C10-C11-C12-O13 48°; C10-C11-N14-C15 78°; N14-C15-N16-N17 -9°,0.00
2,C1-C2-C4-C5 82°; C10-C11-C12-O13 54°; C10-C11-N14-C15 75°; N14-C15-N16-N17 -3°,0.75
3,C1-C2-C4-C5 -30°; C10-C11-C12-O13 -68°; C10-C11-N14-C15 150°; N14-C15-N16-N17 12°,4.05
4,C1-C2-C4-C5 83°; C10-C11-C12-O13 -81°; C10-C11-N14-C15 156°; N14-C15-N16-N17 18°,4.43
5,C1-C2-C4-C5 109°; C10-C11-C12-O13 87°; C10-C11-N14-C15 161°; N14-C15-N16-N17 -1°,5.14

CC(=O)[C@H]1CCCCCC[C@@]1(C=O)/N=C/n1ncc2c1CCCS2

conformer,shape,relative energy (kcal/mol)
1,C1-C2-C4-C5 169°; C10-C11-C12-O13 -92°; C10-C11-N14-C15 4°; N14-C15-N16-N17 179°,0.00
2,C1-C2-C4-C5 33°; C10-C11-C12-O13 77°; C10-C11-N14-C15 -130°; N14-C15-N16-N17 -179°,1.66
3,C1-C2-C4-C5 86°; C10-C11-C12-O13 -129°; C10-C11-N14-C15 23°; N14-C15-N16-N17 -176°,2.18
4,C1-C2-C4-C5 92°; C10-C11-C12-O13 -127°; C10-C11-N14-C15 28°; N14-C15-N16-N17 176°,2.33
5,C1-C2-C4-C5 -3°; C10-C11-C12-O13 -57°; C10-C11-N14-C15 -11°; N14-C15-N16-N17 -173°,2.52